Bonds broken and formed (computed, isolated molecules, 298.15 K, bond dissociation enthalpies in kcal/mol, machine-learned potential, ±0.5 kcal/mol)

CS(=O)(=O)c1cccc(Cl)c1 + F -> CS(=O)(=O)c1cccc(F)c1 + Cl; broken C-Cl in CS(=O)(=O)c1cccc(Cl)c1 96.4, F-H in F 136.3; formed C-F in CS(=O)(=O)c1cccc(F)c1 126.0, Cl-H in Cl 103.0; ΔH 232.7 - 229.0 = 3.7 kcal/mol

CS(=O)c1cccc(C(N)=O)c1 + CCl -> C + CS(=O)c1ccc(Cl)c(C(N)=O)c1; broken H-C in CS(=O)c1cccc(C(N)=O)c1 111.7, C-Cl in CCl 83.6; formed H-C in C 104.7, C-Cl in CS(=O)c1ccc(Cl)c(C(N)=O)c1 92.7; ΔH 195.3 - 197.4 = -2.1 kcal/mol

CSc1cccc(C(=O)O)c1 + N -> CSc1cccc(N)c1 + O=CO; broken C-C in CSc1cccc(C(=O)O)c1 106.9, N-H in N 107.2; formed C-N in CSc1cccc(N)c1 103.1, C-H in O=CO 98.4; ΔH 214.1 - 201.5 = 12.6 kcal/mol